Conformers, calculated (gas phase, atoms numbered as in the SMILES, hydrogens last, from a machine-learned potential, ±0.1 kcal/mol):

NN[C@]12OC[C@H]1CS[C@@H]2C[C@H]1CC[C@H]2CCCC[C@@H]2O1

| conformer | shape | ΔE (kcal/mol) |
| --- | --- | --- |
| 1 | H21-N1-N2-C3 85°; N1-N2-C3-O4 43°; S8-C9-C10-C11 -49°; C9-C10-C11-C12 178°; hydrogen bond N1-H···O4 2.23 Å | 0.00 |
| 2 | H21-N1-N2-C3 32°; N1-N2-C3-O4 -53°; S8-C9-C10-C11 59°; C9-C10-C11-C12 62° | 3.49 |
| 3 | H21-N1-N2-C3 32°; N1-N2-C3-O4 -55°; S8-C9-C10-C11 90°; C9-C10-C11-C12 177° | 3.58 |
| 4 | H21-N1-N2-C3 -88°; N1-N2-C3-O4 -52°; S8-C9-C10-C11 -64°; C9-C10-C11-C12 92° | 6.01 |
| 5 | H21-N1-N2-C3 164°; N1-N2-C3-O4 50°; S8-C9-C10-C11 174°; C9-C10-C11-C12 -155°; hydrogen bond N2-H···O20 2.25 Å | 6.41 |

NN[C@]12S[C@H]1NCCC[C@H]2C#CC1CCC1

| conformer | shape | ΔE (kcal/mol) |
| --- | --- | --- |
| 1 | H17-N1-N2-C3 -77°; N1-N2-C3-S4 -52° | 0.00 |
| 2 | H17-N1-N2-C3 91°; N1-N2-C3-S4 171° | 1.26 |
| 3 | H17-N1-N2-C3 -76°; N1-N2-C3-S4 173° | 2.43 |
| 4 | H17-N1-N2-C3 34°; N1-N2-C3-S4 -64° | 4.56 |
| 5 | H17-N1-N2-C3 -151°; N1-N2-C3-S4 166° | 4.91 |